Enthalpies of isomers of C14H26N4O2, calculated (gas phase, 298.15 K, ±0.9 kcal/mol):

| isomer | relative enthalpy (kcal/mol) |
| --- | --- |
| CC(=O)[C@@H]1C[C@@H](CN[C@H]2C[C@@H]3NCN[C@@H]3O2)CCCN1 | 46.7 |
| C[C@@H]1CCC[C@@H]1NC(=O)N[C@H]1NC[C@@H]2NCCC[C@H]2O1 | 8.0 |
| CC(=O)N[C@@]1(C(N)=O)CCCN[C@H]1C[C@@H]1CCCNC1 | 0.0 |